# Enthalpies of homolysis, calculated (isolated molecules, 298.15 K, ±1.8 kJ/mol)

## CN=CCOC(C)=O

{"bond": "C-N", "radicals_formed": "[CH3] (methyl radical) + CC(=O)OCC=[N]", "enthalpy_of_homolysis_kj_per_mol": 314.6}
{"bond": "C-C", "radicals_formed": "[CH]=NC + [CH2]OC(C)=O", "enthalpy_of_homolysis_kj_per_mol": 367.5}
{"bond": "C-O", "radicals_formed": "[CH2]C=NC + CC([O])=O", "enthalpy_of_homolysis_kj_per_mol": 317.7}
{"bond": "C-O", "radicals_formed": "CN=CC[O] + C[C]=O (acetyl radical)", "enthalpy_of_homolysis_kj_per_mol": 416.5}
{"bond": "C-C", "radicals_formed": "CN=CCO[C]=O + [CH3] (methyl radical)", "enthalpy_of_homolysis_kj_per_mol": 396.6}
{"bond": "C-H", "radicals_formed": "[CH2]N=CCOC(C)=O + [H] (hydrogen atom)", "enthalpy_of_homolysis_kj_per_mol": 371.5}
{"bond": "C-H", "radicals_formed": "CN=[C]COC(C)=O + [H] (hydrogen atom)", "enthalpy_of_homolysis_kj_per_mol": 405.2}
{"bond": "C-H", "radicals_formed": "CN=C[CH]OC(C)=O + [H] (hydrogen atom)", "enthalpy_of_homolysis_kj_per_mol": 370.1}
{"bond": "C-H", "radicals_formed": "[CH2]C(=O)OCC=NC + [H] (hydrogen atom)", "enthalpy_of_homolysis_kj_per_mol": 412.3}

## CN=CCOC(F)(F)F

{"bond": "C-N", "radicals_formed": "[CH3] (methyl radical) + [N]=CCOC(F)(F)F", "enthalpy_of_homolysis_kj_per_mol": 320.1}
{"bond": "C-C", "radicals_formed": "[CH]=NC + [CH2]OC(F)(F)F", "enthalpy_of_homolysis_kj_per_mol": 371.4}
{"bond": "C-O", "radicals_formed": "[CH2]C=NC + [O]C(F)(F)F", "enthalpy_of_homolysis_kj_per_mol": 357.6}
{"bond": "C-O", "radicals_formed": "CN=CC[O] + F[C](F)F", "enthalpy_of_homolysis_kj_per_mol": 435.7}
{"bond": "C-F", "radicals_formed": "CN=CCO[C](F)F + [F] (fluorine atom)", "enthalpy_of_homolysis_kj_per_mol": 536.0}
{"bond": "C-H", "radicals_formed": "[CH2]N=CCOC(F)(F)F + [H] (hydrogen atom)", "enthalpy_of_homolysis_kj_per_mol": 373.3}
{"bond": "C-H", "radicals_formed": "CN=[C]COC(F)(F)F + [H] (hydrogen atom)", "enthalpy_of_homolysis_kj_per_mol": 410.9}
{"bond": "C-H", "radicals_formed": "CN=C[CH]OC(F)(F)F + [H] (hydrogen atom)", "enthalpy_of_homolysis_kj_per_mol": 364.2}

## CN=CCS

{"bond": "C-N", "radicals_formed": "[CH3] (methyl radical) + [N]=CCS", "enthalpy_of_homolysis_kj_per_mol": 315.5}
{"bond": "C-C", "radicals_formed": "[CH]=NC + [CH2]S", "enthalpy_of_homolysis_kj_per_mol": 351.2}
{"bond": "C-S", "radicals_formed": "[CH2]C=NC + [SH] (sulfanyl radical)", "enthalpy_of_homolysis_kj_per_mol": 266.7}
{"bond": "C-H", "radicals_formed": "[CH2]N=CCS + [H] (hydrogen atom)", "enthalpy_of_homolysis_kj_per_mol": 371.1}
{"bond": "C-H", "radicals_formed": "CN=[C]CS + [H] (hydrogen atom)", "enthalpy_of_homolysis_kj_per_mol": 411.9}
{"bond": "C-H", "radicals_formed": "CN=C[CH]S + [H] (hydrogen atom)", "enthalpy_of_homolysis_kj_per_mol": 354.7}
{"bond": "S-H", "radicals_formed": "CN=CC[S] + [H] (hydrogen atom)", "enthalpy_of_homolysis_kj_per_mol": 366.9}

## CN=CC[N+](=O)[O-]

{"bond": "C-N", "radicals_formed": "[CH3] (methyl radical) + [N]=CC[N+](=O)[O-]", "enthalpy_of_homolysis_kj_per_mol": 321.6}
{"bond": "C-C", "radicals_formed": "[CH]=NC + [CH2][N+](=O)[O-]", "enthalpy_of_homolysis_kj_per_mol": 368.5}
{"bond": "C-H", "radicals_formed": "[CH2]N=CC[N+](=O)[O-] + [H] (hydrogen atom)", "enthalpy_of_homolysis_kj_per_mol": 371.3}
{"bond": "C-H", "radicals_formed": "CN=[C]C[N+](=O)[O-] + [H] (hydrogen atom)", "enthalpy_of_homolysis_kj_per_mol": 412.6}
{"bond": "C-H", "radicals_formed": "CN=C[CH][N+](=O)[O-] + [H] (hydrogen atom)", "enthalpy_of_homolysis_kj_per_mol": 385.6}
{"bond": "C-N", "radicals_formed": "[CH2]C=NC + O=[N+][O-]", "enthalpy_of_homolysis_kj_per_mol": 200.1}

## CN=CC[SiH3]

{"bond": "C-N", "radicals_formed": "[CH3] (methyl radical) + [N]=CC[SiH3]", "enthalpy_of_homolysis_kj_per_mol": 315.0}
{"bond": "C-C", "radicals_formed": "[CH]=NC + [CH2][SiH3]", "enthalpy_of_homolysis_kj_per_mol": 371.5}
{"bond": "C-Si", "radicals_formed": "[CH2]C=NC + [SiH3]", "enthalpy_of_homolysis_kj_per_mol": 319.7}
{"bond": "C-H", "radicals_formed": "[CH2]N=CC[SiH3] + [H] (hydrogen atom)", "enthalpy_of_homolysis_kj_per_mol": 372.6}
{"bond": "C-H", "radicals_formed": "CN=[C]C[SiH3] + [H] (hydrogen atom)", "enthalpy_of_homolysis_kj_per_mol": 405.3}
{"bond": "C-H", "radicals_formed": "CN=C[CH][SiH3] + [H] (hydrogen atom)", "enthalpy_of_homolysis_kj_per_mol": 371.1}
{"bond": "Si-H", "radicals_formed": "CN=CC[SiH2] + [H] (hydrogen atom)", "enthalpy_of_homolysis_kj_per_mol": 390.0}

## BrCCBr

{"bond": "C-Br", "radicals_formed": "[Br] (bromine atom) + [CH2]CBr", "enthalpy_of_homolysis_kj_per_mol": 286.6}
{"bond": "C-C", "radicals_formed": "[CH2]Br + [CH2]Br", "enthalpy_of_homolysis_kj_per_mol": 375.0}
{"bond": "C-H", "radicals_formed": "Br[CH]CBr + [H] (hydrogen atom)", "enthalpy_of_homolysis_kj_per_mol": 407.5}